Computed electron affinities of radicals (isolated molecules, 298.15 K, ±0.03 eV):

{"radical": "C#CCC(=O)c1cccc(C[NH])c1", "anion": "C#CCC(=O)c1cccc(C[NH-])c1", "electron_affinity_ev": 1.319}
{"radical": "C#C[CH]C(=O)c1cccc(C(C)(C)C)c1", "anion": "C#C[CH-]C(=O)c1cccc(C(C)(C)C)c1", "electron_affinity_ev": 2.300}
{"radical": "C#C[CH]C(=O)c1cccc(C(C)C)c1", "anion": "C#C[CH-]C(=O)c1cccc(C(C)C)c1", "electron_affinity_ev": 2.314}
{"radical": "C#C[CH]C(=O)c1cccc(CN)c1", "anion": "C#C[CH-]C(=O)c1cccc(CN)c1", "electron_affinity_ev": 2.378}
{"radical": "C#C[CH]C(=O)c1cccc(-c2ccccc2)c1", "anion": "C#C[CH-]C(=O)c1cccc(-c2ccccc2)c1", "electron_affinity_ev": 2.394}
{"radical": "C#CCC(=O)c1cccc(C([CH2])=O)c1", "anion": "C#CCC(=O)c1cccc(C([CH2-])=O)c1", "electron_affinity_ev": 2.405}
{"radical": "C#C[CH]C(=O)c1cccc(C(C)=O)c1", "anion": "C#C[CH-]C(=O)c1cccc(C(C)=O)c1", "electron_affinity_ev": 2.558}
{"radical": "C#C[CH]C(=O)c1cccc(C(N)=O)c1", "anion": "C#C[CH-]C(=O)c1cccc(C(N)=O)c1", "electron_affinity_ev": 2.650}
{"radical": "[C]#CCC(=O)c1cccc(C(C)C)c1", "anion": "[C-]#CCC(=O)c1cccc(C(C)C)c1", "electron_affinity_ev": 3.375}
{"radical": "C#CCC(=O)c1cccc(C([NH])=O)c1", "anion": "C#CCC(=O)c1cccc(C([NH-])=O)c1", "electron_affinity_ev": 3.392}
{"radical": "[C]#CCC(=O)c1cccc(C(C)(C)C)c1", "anion": "[C-]#CCC(=O)c1cccc(C(C)(C)C)c1", "electron_affinity_ev": 3.396}
{"radical": "[C]#CCC(=O)c1cccc(CN)c1", "anion": "[C-]#CCC(=O)c1cccc(CN)c1", "electron_affinity_ev": 3.456}
{"radical": "[C]#CCC(=O)c1cccc(-c2ccccc2)c1", "anion": "[C-]#CCC(=O)c1cccc(-c2ccccc2)c1", "electron_affinity_ev": 3.463}
{"radical": "[C]#CCC(=O)c1cccc(C(C)=O)c1", "anion": "[C-]#CCC(=O)c1cccc(C(C)=O)c1", "electron_affinity_ev": 3.615}
{"radical": "[C]#CCC(=O)c1cccc(C(N)=O)c1", "anion": "[C-]#CCC(=O)c1cccc(C(N)=O)c1", "electron_affinity_ev": 3.884}